**Geometry and vibrations (computed, isolated molecules, Å, at the energy minimum)**

O=Cc1cccc2cc(CO)[nH]c12, C10H9NO2:

22
C10H9NO2
C 1.1469 -2.7240 -0.6255
C -1.4525 2.1710 1.8636
C -0.7225 -0.3086 1.6506
O -2.3490 2.8441 0.9910
H -1.9462 1.8491 2.7826
O 1.0256 1.6893 -2.4952
H 1.9335 0.1352 -3.4045
C 0.0151 -1.0286 0.6550
C 0.3310 -0.0965 -0.3586
H -0.1197 1.9376 -0.5687
H -0.7012 2.9139 2.1285
C 1.4474 -1.7863 -1.6202
C -0.8138 0.9891 1.2219
H 0.2085 -3.0888 1.2695
H 2.0039 -2.0900 -2.4978
H -3.0204 2.2152 0.7168
H -1.1277 -0.6941 2.5706
C 0.4351 -2.3552 0.5078
H 1.4739 -3.7468 -0.7433
C 1.3594 0.5191 -2.5443
N -0.1728 1.1143 0.0080
C 1.0455 -0.4587 -1.5079

Vibrational wavenumbers, cm⁻¹: 46, 94, 130, 155, 200, 220, 274, 302, 350, 376, 413, 483, 508, 570, 589, 598, 613, 670, 714, 759, 775, 793, 819, 893, 921, 976, 980, 997, 1020, 1064, 1068, 1078, 1165, 1189, 1206, 1226, 1264, 1324, 1355, 1367, 1382, 1413, 1422, 1453, 1489, 1510, 1530, 1601, 1640, 1656, 1724, 2952, 3044, 3098, 3176, 3187, 3207, 3250, 3634, 3831
Zero-point energy: 453 kJ/mol
Entropy at 298.15 K (vibrations below 60 cm^-1 counted as 60): 428.1 J/(mol K)
Rotational constants (GHz): 1.282, 0.646, 0.440

O=Cc1cccc2cc(Cc3ccccc3)[nH]c12, C16H13NO:

31
C16H13NO
C 3.4874 1.1007 -1.1502
H -1.1051 -2.0773 -1.6951
C 0.1967 -0.4571 -1.2448
C 1.8502 -0.0540 0.2059
H 3.8157 1.5110 -2.0956
H -5.1244 0.6668 1.5375
C -4.3262 0.3328 0.8900
H 2.9395 -0.3822 3.4607
H 4.5378 0.7596 2.0674
C -1.1299 -0.9853 -1.6805
C 1.1654 0.2031 -1.9523
C -3.0350 -1.4498 -0.0886
H -3.7459 2.3187 0.3115
N 0.6175 -0.6144 0.0594
C 2.2292 -0.5047 2.6256
H -1.9114 1.5561 -1.1535
H -4.6597 -1.7504 1.2806
C -3.5505 1.2614 0.2000
C -2.2575 -0.5289 -0.7845
C -4.0659 -1.0230 0.7454
O 1.1611 -1.0649 2.7999
H -2.8349 -2.5079 -0.1996
H 1.1117 0.4578 -2.9969
H 0.0979 -1.0103 0.8257
C 4.3023 1.1964 -0.0288
C 3.8926 0.6742 1.2024
H 5.2640 1.6823 -0.1065
C 2.6606 0.0402 1.3435
C -2.5224 0.8329 -0.6282
H -1.3032 -0.6561 -2.7053
C 2.2426 0.4721 -1.0452

Vibrational wavenumbers, cm⁻¹: 5, 18, 40, 125, 134, 139, 204, 214, 260, 301, 309, 335, 409, 412, 461, 473, 499, 565, 572, 592, 599, 614, 629, 672, 697, 713, 751, 758, 774, 802, 812, 833, 860, 893, 918, 920, 947, 978, 988, 1001, 1006, 1019, 1019, 1050, 1067, 1078, 1100, 1161, 1172, 1182, 1198, 1200, 1226, 1228, 1263, 1308, 1326, 1343, 1362, 1368, 1384, 1413, 1447, 1477, 1490, 1494, 1528, 1533, 1598, 1634, 1640, 1654, 1656, 1721, 2950, 3038, 3090, 3170, 3171, 3175, 3186, 3187, 3197, 3206, 3208, 3249, 3627
Zero-point energy: 652 kJ/mol
Entropy at 298.15 K (vibrations below 60 cm^-1 counted as 60): 495.7 J/(mol K)
Rotational constants (GHz): 0.837, 0.254, 0.220

O=Cc1cccc2cc(Cl)[nH]c12, C9H6ClNO:

18
C9H6ClNO
N 0.6852 -0.4373 1.6054
C -0.4810 1.4444 -1.3581
C -0.2497 -1.1387 -0.3159
H -1.1503 -1.7945 -2.1646
C 0.0770 1.2927 -0.0922
H 1.0631 0.1732 2.3106
C 0.5359 2.4397 0.6845
Cl 1.1283 -2.6507 3.0184
H -0.5741 2.4403 -1.7718
C -0.8077 -0.9483 -1.5851
C 0.0152 -2.2867 0.5009
C 0.5792 -1.8052 1.6462
H -0.1795 -3.3206 0.2810
H 0.4127 3.4245 0.2044
H -1.3477 0.4891 -3.0745
O 1.0280 2.3487 1.7951
C 0.1837 -0.0087 0.4108
C -0.9182 0.3381 -2.0952

Vibrational wavenumbers, cm⁻¹: 109, 130, 142, 202, 258, 297, 307, 375, 453, 483, 494, 551, 588, 595, 659, 659, 740, 757, 775, 812, 891, 921, 966, 982, 1020, 1064, 1077, 1126, 1191, 1201, 1260, 1320, 1348, 1374, 1411, 1439, 1483, 1522, 1556, 1638, 1657, 1723, 2959, 3178, 3190, 3209, 3272, 3638
Zero-point energy: 341 kJ/mol
Entropy at 298.15 K (vibrations below 60 cm^-1 counted as 60): 400.0 J/(mol K)
Rotational constants (GHz): 1.377, 0.632, 0.433